One bond to hydrogen stretched or pressed: calculated positions (Å) and forces (kJ/mol/Å, ±0.9); atoms in the order of the SMILES, hydrogens last

molecule	bond	relaxed length (Å)	length (Å)	force on H, away from its neighbour (kJ/mol/Å)	energy above the relaxed shape (kJ/mol)
O=C(Cl)Cc1ccc(C(F)(F)F)cc1	C6–H17	1.081	1.407	-459.1	100.3

O=C(Cl)Cc1ccc(C(F)(F)F)cc1

atom	x (Å)	y (Å)	z (Å)	Fx (kJ/mol/Å)	Fy (kJ/mol/Å)	Fz (kJ/mol/Å)
O1	-3.713	-0.613	-1.539	-2.3	-1.2	-0.9
C2	-3.166	0.185	-0.856	2.8	0.3	-1.3
Cl3	-3.681	0.453	0.831	0.3	0.2	1.1
C4	-1.988	1.045	-1.244	-2.7	5.0	2.1
C5	-0.729	0.537	-0.588	-19.5	-13.2	-32.5
C6	-0.112	-0.613	-1.079	-146.7	-187.1	-309.7
C7	1.038	-1.106	-0.479	-10.0	-20.1	-26.0
C8	1.576	-0.444	0.621	-4.4	4.0	-1.3
C9	2.792	-1.001	1.301	2.9	-4.6	1.0
F10	3.589	-1.653	0.447	-1.9	1.8	0.6
F11	3.523	-0.043	1.880	-0.9	0.4	-0.9
F12	2.460	-1.873	2.264	-0.3	1.5	-1.6
C13	0.970	0.701	1.120	-1.1	2.1	1.5
C14	-0.182	1.187	0.515	5.3	-1.3	4.1
H15	-1.908	0.994	-2.328	2.3	-1.1	0.8
H16	-2.190	2.071	-0.940	0.0	-1.2	0.6
H17	-0.658	-1.276	-2.193	175.2	217.9	364.1
H18	1.518	-1.993	-0.865	1.1	0.6	1.4
H19	1.395	1.213	1.970	0.2	-0.3	0.0
H20	-0.658	2.078	0.904	-0.1	-3.8	-3.1